Computed conformers of CC[C@H]1CCC[C@@H]1S(C)(=O)=O (gas phase, atoms numbered as in the SMILES, hydrogens last, machine-learned potential, ±0.1 kcal/mol)

conformer: shape | energy above the lowest (kcal/mol)
1: C1-C2-C3-C4 63°; C6-C7-S8-C9 70° | 0.00
2: C1-C2-C3-C4 62°; C6-C7-S8-C9 -179° | 0.43
3: C1-C2-C3-C4 62°; C6-C7-S8-C9 -56° | 1.02
4: C1-C2-C3-C4 175°; C6-C7-S8-C9 174° | 1.06